Computed bond dissociation enthalpy by substituent (gas phase, 298.15 K, machine-learned potential, ±0.5 kcal/mol)

substituent    molecule                product                         bond dissociation enthalpy (kcal/mol)
chloro         CC(O)CCl                [CH3] + O[CH]CCl                86.7
acetamido      CC(=O)NCC(C)O           CC(=O)NC[CH]O + [CH3]           84.7
hydroxymethyl  CC(O)CCO                [CH3] + O[CH]CCO                85.8
isopropyl      CC(C)CC(C)O             CC(C)C[CH]O + [CH3]             86.7
peroxycarboxy  CC(O)CC(=O)OO           [CH3] + O=C(C[CH]O)OO           87.5
methoxy        COCC(C)O                COC[CH]O + [CH3]                87.5
acetoxy        CC(=O)OCC(C)O           CC(=O)OC[CH]O + [CH3]           83.5
azidocarbonyl  CC(O)CC(=O)N=[N+]=[N-]  [CH3] + [N-]=[N+]=NC(=O)C[CH]O  87.5

substituent      molecule                        product                                 bond dissociation enthalpy (kcal/mol)
methylthio       CSC(NC(C)=O)c1ccccc1            CSC(NC(C)=O)c1[c]cccc1 + [H]            113.3
carboxy          CC(=O)NC(C(=O)O)c1ccccc1        CC(=O)NC(C(=O)O)c1[c]cccc1 + [H]        112.6
methylsulfonyl   CC(=O)NC(c1ccccc1)S(C)(=O)=O    CC(=O)NC(c1[c]cccc1)S(C)(=O)=O + [H]    113.4
methoxycarbonyl  COC(=O)C(NC(C)=O)c1ccccc1       COC(=O)C(NC(C)=O)c1[c]cccc1 + [H]       113.5
dimethylamino    CC(=O)NC(c1ccccc1)N(C)C         CC(=O)NC(c1[c]cccc1)N(C)C + [H]         111.7
H                CC(=O)NCc1ccccc1                CC(=O)NCc1[c]cccc1 + [H]                112.4
nitro            CC(=O)NC(c1ccccc1)[N+](=O)[O-]  CC(=O)NC(c1[c]cccc1)[N+](=O)[O-] + [H]  112.4

substituent      molecule             product                      bond dissociation enthalpy (kcal/mol)
trifluoromethyl  FC(F)(F)C1CNCCO1     FC(F)(F)[C]1CNCCO1 + [H]     96.6
amino            NC1CNCCO1            N[C]1CNCCO1 + [H]            95.1
cyclopropyl      C1COC(C2CC2)CN1      C1CO[C](C2CC2)CN1 + [H]      94.4
phenyl           c1ccc(C2CNCCO2)cc1   c1ccc([C]2CNCCO2)cc1 + [H]   86.6
H                C1COCCN1             [CH]1CNCCO1 + [H]            96.5
benzyl           c1ccc(CC2CNCCO2)cc1  c1ccc(C[C]2CNCCO2)cc1 + [H]  96.2
bromo            BrC1CNCCO1           Br[C]1CNCCO1 + [H]           98.7
mercapto         SC1CNCCO1            S[C]1CNCCO1 + [H]            94.1